Geometry and vibrations of C[Si](C)(C)c1cccc(OC(=O)n2ncnn2)n1, C10H13N5O2Si (computed, gas phase, Å, at the energy minimum)

31
C10H13N5O2Si
O 0.6401 1.0338 2.2328
O -1.0703 2.2944 1.4242
C 2.3757 1.3463 0.6348
N -1.1846 1.1385 5.6577
C -0.4694 -2.9455 -1.1898
H -1.1753 -3.5954 -1.7090
H -1.7689 0.4774 -2.8377
N 0.4122 0.0383 0.1732
H -2.2518 -0.1670 -1.2692
H -2.6248 -1.0641 -2.7463
C 0.5365 -1.6065 -3.7681
C -1.8770 -0.4388 -2.2563
H 3.8385 1.4392 -0.9285
H 0.6784 -0.6651 -4.3008
H -0.0954 -2.2435 -4.3886
H 2.4964 0.0110 -2.4654
C -0.5119 1.7025 2.2857
H -2.9926 2.2787 5.9014
C 2.8783 1.0502 -0.6216
Si -0.2526 -1.3339 -2.0983
N -0.4353 0.9504 4.6180
H 1.5074 -2.0962 -3.6777
C -2.2038 1.9467 5.2530
C 0.8916 -0.2455 -1.0621
C 2.1260 0.2512 -1.4786
C 1.1391 0.8035 0.9462
H 0.4768 -3.4797 -1.0982
N -1.0107 1.6400 3.6237
H -0.8520 -2.7616 -0.1856
N -2.1227 2.2784 3.9838
H 2.9020 1.9622 1.3473

Vibrational wavenumbers, cm⁻¹: 20, 24, 30, 58, 66, 89, 111, 149, 162, 166, 174, 178, 190, 193, 196, 238, 262, 286, 344, 375, 439, 452, 503, 590, 621, 630, 674, 681, 691, 705, 711, 715, 748, 754, 767, 775, 804, 860, 867, 870, 887, 904, 920, 927, 988, 1008, 1009, 1027, 1095, 1127, 1158, 1194, 1204, 1205, 1251, 1267, 1283, 1288, 1289, 1296, 1319, 1397, 1432, 1456, 1461, 1461, 1468, 1471, 1477, 1479, 1505, 1605, 1636, 1876, 3027, 3030, 3030, 3109, 3111, 3113, 3114, 3120, 3121, 3190, 3204, 3224, 3299
Zero-point energy: 605.5 kJ/mol
Entropy at 298.15 K (vibrations below 60 cm^-1 counted as 60): 587.3 J/(mol K)
Rotational constants (GHz): 0.763, 0.191, 0.171